Heats of reaction (calculated, isolated molecules, 298.15 K, from a machine-learned potential, ±0.6 kcal/mol):

| reaction | type | reaction enthalpy (kcal/mol) | Gibbs energy of reaction (kcal/mol) | log10 K |
| --- | --- | --- | --- | --- |
| COP(C)(=O)O + OCBr = COP(C)(=O)OCBr + O | reverse of the hydrolysis of the phosphate | -0.4 | 1.2 | -0.8 |
| CO + CP(=O)(O)OCBr = COP(C)(=O)OCBr + O | reverse of the hydrolysis of the phosphate | -3.1 | -2.0 | 1.5 |
| COP(C)(=O)OC(Cl)Br + Cl = COP(C)(=O)OCBr + ClCl | reverse of the chlorination of a saturated carbon | 26.0 | 25.2 | -18.4 |
| COP(=O)(CCl)OCBr + Cl = COP(C)(=O)OCBr + ClCl | reverse of the chlorination of a saturated carbon | 20.3 | 20.0 | -14.6 |
| COP(C)(=O)OCCl + Br = COP(C)(=O)OCBr + Cl | reverse of the exchange of bromine for chlorine | -1.4 | -1.3 | 0.9 |
| COP(C)(=O)OCN + Br = COP(C)(=O)OCBr + N | reverse of the exchange of bromine for amino | 3.0 | 2.4 | -1.7 |